**Computed geometry of NC(=O)[C@H]1S[C@H](O)CCO[C@@]1(N)S(=O)(=O)c1nnc(Br)[nH]1, C8H12BrN5O5S2 (isolated molecules, Å, at the energy minimum)**

33
C8H12BrN5O5S2
H -1.086 -3.601 0.691
C -1.014 -0.641 -1.838
C -2.153 -1.046 -0.921
C -1.875 3.475 0.543
N 2.159 -1.861 2.259
N -0.967 2.570 0.977
N -0.210 3.592 -0.820
C 0.050 2.686 0.084
O 3.299 -1.076 0.481
S -0.528 -0.949 1.375
N 1.897 -0.231 -1.771
H -2.848 -1.676 -1.481
C -1.752 -1.818 0.321
H -2.687 -0.145 -0.616
O -1.292 -3.081 -0.090
H 3.018 -1.943 2.771
H -1.027 1.920 1.744
H -0.361 -1.474 -2.094
S 1.479 1.660 0.187
H 2.024 0.573 -2.374
H -1.419 -0.236 -2.762
N -1.456 4.108 -0.521
O 1.605 1.347 1.587
H 2.790 -0.511 -1.380
C 2.239 -1.305 1.034
C 0.991 0.075 -0.732
Br -3.493 3.747 1.399
C 0.916 -1.076 0.291
H -2.615 -1.907 0.986
H 0.760 -1.988 -0.293
H 1.284 -1.893 2.748
O 2.529 2.284 -0.546
O -0.260 0.421 -1.238

Rotational constants (GHz): 0.346, 0.156, 0.134